Calculated enthalpies of isomers of C7H10F3P (gas phase, 298.15 K, from a machine-learned potential, ±0.9 kJ/mol)

isomer,relative enthalpy (kJ/mol)
C=C(/C=C/P(C)C)C(F)(F)F,0
C=C(/C=C\P(C)C)C(F)(F)F,13